Computed conformers (isolated molecules, atoms numbered as in the SMILES, hydrogens last, from a machine-learned potential, ±0.4 kJ/mol):

O=C(O)[C@H]1C[C@H]1/C=C\[C@H]1CO1

conformer: shape | energy above the lowest (kJ/mol)
1: O1-C2-O3-H12 0°; O1-C2-C4-C5 -18°; C5-C6-C7-C8 -147°; C7-C8-C9-C10 151° | 0.00
2: O1-C2-O3-H12 0°; O1-C2-C4-C5 -17°; C5-C6-C7-C8 -153°; C7-C8-C9-C10 -75° | 2.57
3: O1-C2-O3-H12 -164°; O1-C2-C4-C5 26°; C5-C6-C7-C8 166°; C7-C8-C9-C10 -117°; hydrogen bond O3-H···O11 1.86 Å | 13.75
4: O1-C2-O3-H12 1°; O1-C2-C4-C5 -26°; C5-C6-C7-C8 -76°; C7-C8-C9-C10 -94° | 14.35

O=C(O)[C@H]1C[C@H]1/C=C\[C@@H]1CO1

1: O1-C2-O3-H12 0°; O1-C2-C4-C5 -19°; C5-C6-C7-C8 -153°; C7-C8-C9-C10 -152° | 0.00
2: O1-C2-O3-H12 0°; O1-C2-C4-C5 -18°; C5-C6-C7-C8 -149°; C7-C8-C9-C10 87° | 2.89
3: O1-C2-O3-H12 1°; O1-C2-C4-C5 -23°; C5-C6-C7-C8 -66°; C7-C8-C9-C10 -149° | 9.08
4: O1-C2-O3-H12 3°; O1-C2-C4-C5 173°; C5-C6-C7-C8 146°; C7-C8-C9-C10 -147° | 9.84

O=C(O)[C@H]1C[C@H]1/C=C/F

1: O1-C2-O3-H10 0°; O1-C2-C4-C5 -12°; C5-C6-C7-C8 -22° | 0.00
2: O1-C2-O3-H10 1°; O1-C2-C4-C5 -13°; C5-C6-C7-C8 136° | 5.83
3: O1-C2-O3-H10 3°; O1-C2-C4-C5 175°; C5-C6-C7-C8 123° | 8.27
4: O1-C2-O3-H10 171°; O1-C2-C4-C5 133°; C5-C6-C7-C8 -31° | 21.87
5: O1-C2-O3-H10 -176°; O1-C2-C4-C5 -175°; C5-C6-C7-C8 115° | 30.61

O=C(O)[C@H]1C[C@H]1/C=C\F

1: O1-C2-O3-H10 0°; O1-C2-C4-C5 -22°; C5-C6-C7-C8 -149° | 0.00
2: O1-C2-O3-H10 1°; O1-C2-C4-C5 158°; C5-C6-C7-C8 -150° | 7.99
3: O1-C2-O3-H10 1°; O1-C2-C4-C5 -23°; C5-C6-C7-C8 -52° | 12.04
4: O1-C2-O3-H10 -178°; O1-C2-C4-C5 -17°; C5-C6-C7-C8 -147° | 20.69

O=C(O)[C@H]1C[C@@H]1/C=C/F

1: O1-C2-O3-H10 0°; O1-C2-C4-C5 -31°; C5-C6-C7-C8 28° | 0.00
2: O1-C2-O3-H10 0°; O1-C2-C4-C5 -33°; C5-C6-C7-C8 -100° | 1.42
3: O1-C2-O3-H10 0°; O1-C2-C4-C5 146°; C5-C6-C7-C8 28° | 4.62
4: O1-C2-O3-H10 0°; O1-C2-C4-C5 147°; C5-C6-C7-C8 -100° | 5.49

O=C(O)[C@H]1C[C@@H]1/C=C\F

1: O1-C2-O3-H10 0°; O1-C2-C4-C5 -31°; C5-C6-C7-C8 -34° | 0.00
2: O1-C2-O3-H10 1°; O1-C2-C4-C5 -32°; C5-C6-C7-C8 34° | 0.42
3: O1-C2-O3-H10 0°; O1-C2-C4-C5 -33°; C5-C6-C7-C8 -111° | 1.41
4: O1-C2-O3-H10 0°; O1-C2-C4-C5 146°; C5-C6-C7-C8 36° | 4.75
5: O1-C2-O3-H10 0°; O1-C2-C4-C5 143°; C5-C6-C7-C8 -112° | 6.64